## Bond strengths (computed, isolated molecules, 298.15 K, some bonds left out, machine-learned potential, ±3 kJ/mol)

### CN(C)CNC(=O)c1cccc(C2CC2)c1

bond: radicals formed; bond dissociation enthalpy (kJ/mol)
C-N: C[N]C + [CH2]NC(=O)c1cccc(C2CC2)c1; 312
C-N: methyl radical ([CH3]) + C[N]CNC(=O)c1cccc(C2CC2)c1; 330
C-N: [CH2]N(C)C + [NH]C(=O)c1cccc(C2CC2)c1; 369
C-H: CN(C)[CH]NC(=O)c1cccc(C2CC2)c1 + hydrogen atom ([H]); 383
C-H: [CH2]N(C)CNC(=O)c1cccc(C2CC2)c1 + hydrogen atom ([H]); 386
C-N: CN(C)C[NH] + O=[C]c1cccc(C2CC2)c1; 401
C-H: CN(C)CNC(=O)c1cccc([C]2CC2)c1 + hydrogen atom ([H]); 409
C-C: CN(C)CN[C]=O + [c]1cccc(C2CC2)c1; 418
N-H: CN(C)C[N]C(=O)c1cccc(C2CC2)c1 + hydrogen atom ([H]); 445
C-H: CN(C)CNC(=O)c1cccc(C2[CH]C2)c1 + hydrogen atom ([H]); 453
C-H: CN(C)CNC(=O)c1[c]c(C2CC2)ccc1 + hydrogen atom ([H]); 461
C-H: CN(C)CNC(=O)c1[c]ccc(C2CC2)c1 + hydrogen atom ([H]); 464
C-H: CN(C)CNC(=O)c1cc[c]c(C2CC2)c1 + hydrogen atom ([H]); 470
C-C: CN(C)CNC(=O)c1c[c]ccc1 + [CH]1CC1; 470
C-H: CN(C)CNC(=O)c1c[c]cc(C2CC2)c1 + hydrogen atom ([H]); 470

### C=Cc1cccc(C(=O)CO)c1

C-H: C=Cc1cccc(C(=O)[CH]O)c1 + hydrogen atom ([H]); 337
C-C: C=Cc1cccc([C]=O)c1 + [CH2]O; 347
C-O: [CH2]C(=O)c1cccc(C=C)c1 + hydroxyl radical ([OH]); 379
C-C: C=Cc1c[c]ccc1 + O=[C]CO; 422
C-H: C=[C]c1cccc(C(=O)CO)c1 + hydrogen atom ([H]); 433
O-H: C=Cc1cccc(C(=O)C[O])c1 + hydrogen atom ([H]); 457
C-H: [CH]=Cc1cccc(C(=O)CO)c1 + hydrogen atom ([H]); 464
C-H: C=Cc1[c]c(C(=O)CO)ccc1 + hydrogen atom ([H]); 467
C-H: C=Cc1[c]ccc(C(=O)CO)c1 + hydrogen atom ([H]); 470
C-H: C=Cc1cc[c]c(C(=O)CO)c1 + hydrogen atom ([H]); 471
C-H: C=Cc1c[c]cc(C(=O)CO)c1 + hydrogen atom ([H]); 473
C-C: vinyl radical ([CH]=C) + O=C(CO)c1c[c]ccc1; 486

### Oc1ccc2ccc(-c3ccccc3)cc2n1

O-H: [O]c1ccc2ccc(-c3ccccc3)cc2n1 + hydrogen atom ([H]); 407
C-H: Oc1ccc2ccc(-c3c[c]ccc3)cc2n1 + hydrogen atom ([H]); 471
C-H: Oc1ccc2ccc(-c3[c]cccc3)cc2n1 + hydrogen atom ([H]); 471
C-H: Oc1ccc2[c]cc(-c3ccccc3)cc2n1 + hydrogen atom ([H]); 472
C-H: Oc1ccc2c[c]c(-c3ccccc3)cc2n1 + hydrogen atom ([H]); 473
C-H: Oc1ccc2ccc(-c3cc[c]cc3)cc2n1 + hydrogen atom ([H]); 473
C-H: Oc1c[c]c2ccc(-c3ccccc3)cc2n1 + hydrogen atom ([H]); 473
C-H: Oc1ccc2ccc(-c3ccccc3)[c]c2n1 + hydrogen atom ([H]); 480
C-H: Oc1[c]cc2ccc(-c3ccccc3)cc2n1 + hydrogen atom ([H]); 480
C-O: hydroxyl radical ([OH]) + [c]1ccc2ccc(-c3ccccc3)cc2n1; 481
C-C: Oc1ccc2cc[c]cc2n1 + phenyl radical ([c]1ccccc1); 495

### Cc1[nH]c2c(c1OCCP(C)C)C(Br)CCC2

C-O: Cc1[nH]c2c(c1[O])C(Br)CCC2 + [CH2]CP(C)C; 226
C-Br: Cc1[nH]c2c(c1OCCP(C)C)[CH]CCC2 + bromine atom ([Br]); 259
C-P: [CH2]COc1c(C)[nH]c2c1C(Br)CCC2 + C[P]C; 306
C-P: C[P]CCOc1c(C)[nH]c2c1C(Br)CCC2 + methyl radical ([CH3]); 307
C-C: [CH2]Oc1c(C)[nH]c2c1C(Br)CCC2 + [CH2]P(C)C; 347
C-H: Cc1[nH]c2c(c1OCCP(C)C)C(Br)CC[CH]2 + hydrogen atom ([H]); 348
C-H: [CH2]c1[nH]c2c(c1OCCP(C)C)C(Br)CCC2 + hydrogen atom ([H]); 355
C-H: Cc1[nH]c2c(c1OCCP(C)C)[C](Br)CCC2 + hydrogen atom ([H]); 375
C-H: Cc1[nH]c2c(c1O[CH]CP(C)C)C(Br)CCC2 + hydrogen atom ([H]); 388
C-H: Cc1[nH]c2c(c1OC[CH]P(C)C)C(Br)CCC2 + hydrogen atom ([H]); 400
C-H: Cc1[nH]c2c(c1OCCP(C)C)C(Br)[CH]CC2 + hydrogen atom ([H]); 404
C-H: [CH2]P(C)CCOc1c(C)[nH]c2c1C(Br)CCC2 + hydrogen atom ([H]); 411
C-H: Cc1[nH]c2c(c1OCCP(C)C)C(Br)C[CH]C2 + hydrogen atom ([H]); 413
C-O: Cc1[c]c2c([nH]1)CCCC2Br + CP(C)CC[O]; 438
C-C: methyl radical ([CH3]) + CP(C)CCOc1[c][nH]c2c1C(Br)CCC2; 445